Calculated enthalpies of isomers (isolated molecules, 298.15 K)

**C3H4BrN (±0.6 kJ/mol)**

isomer	relative enthalpy (kJ/mol)
N=C/C=C\Br	6
N=C/C=C/Br	0

**C10H13NS (±0.9 kJ/mol)**

isomer	relative enthalpy (kJ/mol)
CC(C)/C=C\C=N/c1cccs1	20
CC(C)/C=C/C=N\c1cccs1	12
CC(C)/C=C\C=N\c1cccs1	0
CC(C)/C=C/C=N/c1cccs1	0

**C12H15BrClN5O2 (±1.3 kJ/mol)**

isomer	relative enthalpy (kJ/mol)
OC[C@H]1[C@H](/C(Br)=N\[C@H]2COc3ncnnc3C2)NC[C@H]1Cl	36
OC[C@H]1[C@H](/C(Br)=N/[C@H]2COc3ncnnc3C2)NC[C@H]1Cl	13
OC[C@H]1[C@H](Cl)CN[C@@H]1/C(Br)=N/[C@@H]1COc2ncnnc2C1	2
OC[C@H]1[C@H](Cl)CN[C@@H]1/C(Br)=N/[C@H]1COc2ncnnc2C1	0

**C5H14NPS (±1.5 kJ/mol)**

isomer	relative enthalpy (kJ/mol)
CP(C)[C@H](CN)CS	13
CS[C@H](N)CP(C)C	0

**C10H17N3O2S2 (±1.1 kJ/mol)**

isomer	relative enthalpy (kJ/mol)
N[C@H]1C[C@H]2OCN[C@@]23[C@@H](C=O)SCC[C@]3(N)S1	94
N[C@H]1C[C@H]2OCN[C@@]23[C@@H](C=O)SCC[C@@]3(N)S1	40
N[C@H]1C[C@H]2OCN[C@]23[C@@H](C=O)SCC[C@@]3(N)S1	18
N[C@H]1C[C@H]2OCN[C@@]23[C@H](C=O)SCC[C@@]3(N)S1	0

**C9H18FN (±0.9 kJ/mol)**

isomer	relative enthalpy (kJ/mol)
CC(C)(C)[C@H]1CCC[C@@H](F)N1	15
CC(C)(C)[C@H]1CCC[C@H](F)N1	0

**C7H9BrO (±0.8 kJ/mol)**

isomer	relative enthalpy (kJ/mol)
C=C(/C=C\Br)CC(C)=O	11
C=C(/C=C/Br)CC(C)=O	0

**C12H22O4 (±1.1 kJ/mol)**

isomer	relative enthalpy (kJ/mol)
CCO[C@H]1[C@@H]2CCC[C@H]2OCC1(OC)OC	7
CCO[C@H]1[C@H]2CCC[C@H]2OCC1(OC)OC	3
CCO[C@H]1[C@H]2CCC[C@@H]2OCC1(OC)OC	1
CCO[C@H]1[C@@H]2CCC[C@@H]2OCC1(OC)OC	0